Heats of reaction, computed (gas phase, 298.15 K, ±0.5 to 1 kcal/mol)

reaction: heat of reaction (kcal/mol)
- CC(=O)NCNC(=O)C(N)S(C)(=O)=O + ClCl → CC(=O)NC(Cl)NC(=O)C(N)S(C)(=O)=O + Cl: -25.5
- CC(=O)NCNC(=O)C(N)S(C)(=O)=O + C → CC(=O)NCNC(C)=O + CS(=O)(=O)CN: 5.8
- CC(=O)NCNC(=O)C(N)S(C)(=O)=O + C → CC + CS(=O)(=O)C(N)C(=O)NCNC=O: 10.2
- O=S(=O)(NCOC1CCCCC1)c1ccco1 + ClCl → O=S(=O)(NCOC1CCC(Cl)CC1)c1ccco1 + Cl: -32.0
- O=S(=O)(NCOC1CCCCC1)c1ccco1 + ClCl → O=S(=O)(NCOC1CCCCC1Cl)c1ccco1 + Cl: -30.3
- O=S(=O)(NCOC1CCCCC1)c1ccco1 + O[N+](=O)[O-] → O=[N+]([O-])c1coc(S(=O)(=O)NCOC2CCCCC2)c1 + O: -24.7
- O=S(=O)(NCOC1CCCCC1)c1ccco1 + O[N+](=O)[O-] → O=[N+]([O-])c1ccoc1S(=O)(=O)NCOC1CCCCC1 + O: -22.3
- N#CCC(O)CN → N#CCC(=O)CN + [H][H]: 19.5
- N#CCC(O)CN + ClCl → N#CC(Cl)C(O)CN + Cl: -24.0
- N#CCC(O)CN + C → CC#N + CC(O)CN: 2.0
- N#CCC(O)CN → N#CCC=CN + O: 8.4
- CC(C)CNC(=O)NCC1CC1 + [H][H] → CC(C)CNC(=O)NCC(C)C: -37.9
- CC(C)CNC(=O)NCC1CC1 + ClCl → CC(C)CNC(=O)NCC1(Cl)CC1 + Cl: -32.2
- CC(C)CNC(=O)NCC1CC1 + C → CC(C)C + CNC(=O)NCC1CC1: 4.7
- CC(C)CNC(=O)NCC1CC1 + [H][H] → CCCCNC(=O)NCC(C)C: -34.8